## Geometry and vibrations (computed, isolated molecules, Å, at the energy minimum)

### COC(=O)[C@H]1CCCC[C@H]1Br, C8H13BrO2

24
COC(=O)[C@H]1CCCC[C@H]1Br C8H13BrO2
C -2.153 1.744 -2.672
O -1.588 0.734 -1.829
C -0.351 1.010 -1.384
O 0.268 1.991 -1.702
C 0.152 -0.081 -0.465
C 1.541 0.231 0.075
C 2.038 -0.897 0.973
C 1.062 -1.165 2.115
C -0.330 -1.475 1.578
C -0.851 -0.398 0.642
Br -1.268 1.235 1.658
H -1.523 1.907 -3.542
H -2.249 2.676 -2.121
H -3.126 1.369 -2.964
H 0.201 -0.994 -1.073
H 1.500 1.167 0.633
H 2.220 0.394 -0.761
H 3.022 -0.648 1.369
H 2.157 -1.809 0.379
H 1.011 -0.289 2.764
H 1.409 -1.998 2.726
H -0.293 -2.403 0.996
H -1.041 -1.629 2.389
H -1.810 -0.671 0.215

Vibrational wavenumbers, cm⁻¹: 50, 68, 110, 139, 151, 171, 199, 258, 314, 326, 356, 430, 466, 480, 501, 647, 680, 775, 808, 855, 870, 918, 926, 940, 1011, 1057, 1064, 1084, 1103, 1110, 1169, 1186, 1207, 1221, 1226, 1245, 1284, 1296, 1332, 1339, 1349, 1375, 1392, 1394, 1411, 1479, 1480, 1492, 1495, 1496, 1506, 1508, 1802, 3001, 3011, 3016, 3044, 3058, 3065, 3084, 3091, 3096, 3108, 3137, 3148, 3179
Zero-point energy: 128.1 kcal/mol
Entropy at 298.15 K (vibrations below 60 cm^-1 counted as 60): 445.5 J/(mol K)
Rotational constants (GHz): 1.049, 0.669, 0.499

### COC(=O)[C@H]1CCCC[C@@H]1Br, C8H13BrO2

24
COC(=O)[C@H]1CCCC[C@@H]1Br C8H13BrO2
C 2.453 0.536 -3.006
O 2.037 0.182 -1.682
C 0.712 0.214 -1.494
O -0.079 0.530 -2.347
C 0.333 -0.139 -0.077
C -0.076 1.150 0.655
C -0.560 0.859 2.069
C -1.715 -0.135 2.049
C -1.307 -1.425 1.340
C -0.827 -1.122 -0.065
Br -0.280 -2.788 -0.940
H 2.144 1.551 -3.239
H 3.534 0.453 -3.003
H 2.016 -0.146 -3.730
H 1.194 -0.588 0.420
H -0.872 1.631 0.082
H 0.774 1.835 0.668
H 0.264 0.446 2.658
H -0.864 1.787 2.552
H -2.567 0.312 1.529
H -2.044 -0.363 3.063
H -2.139 -2.127 1.297
H -0.499 -1.911 1.893
H -1.631 -0.742 -0.692

Vibrational wavenumbers, cm⁻¹: 30, 76, 102, 140, 151, 172, 218, 237, 309, 324, 330, 343, 427, 473, 499, 710, 735, 759, 816, 861, 877, 917, 930, 970, 1005, 1054, 1065, 1082, 1116, 1131, 1150, 1186, 1198, 1221, 1236, 1237, 1285, 1298, 1317, 1357, 1366, 1374, 1379, 1391, 1418, 1480, 1491, 1493, 1496, 1498, 1508, 1508, 1791, 3026, 3031, 3036, 3040, 3068, 3074, 3083, 3087, 3092, 3098, 3114, 3151, 3182
Zero-point energy: 128.1 kcal/mol
Entropy at 298.15 K (vibrations below 60 cm^-1 counted as 60): 448.2 J/(mol K)
Rotational constants (GHz): 0.839, 0.717, 0.426

### CC1(c2ccco2)OCCO1, C8H10O3

21
CC1(c2ccco2)OCCO1 C8H10O3
C 0.830 0.896 1.950
C -0.035 0.270 0.887
C 0.681 0.113 -0.426
C 0.995 -0.969 -1.180
C 1.689 -0.466 -2.329
C 1.740 0.879 -2.175
O 1.132 1.253 -1.018
O -0.472 -1.012 1.302
C -1.825 -1.171 0.876
C -2.152 0.145 0.172
O -1.204 1.043 0.729
H 1.173 1.873 1.615
H 1.692 0.260 2.136
H 0.248 1.002 2.861
H 0.771 -1.991 -0.934
H 2.095 -1.028 -3.151
H 2.152 1.675 -2.766
H -2.445 -1.332 1.757
H -1.908 -2.030 0.211
H -2.014 0.064 -0.908
H -3.145 0.524 0.390

Vibrational wavenumbers, cm⁻¹: 33, 67, 113, 184, 222, 228, 320, 344, 381, 478, 595, 611, 688, 713, 750, 753, 833, 875, 882, 893, 896, 905, 949, 970, 1023, 1073, 1086, 1101, 1121, 1146, 1173, 1194, 1239, 1244, 1256, 1275, 1298, 1380, 1386, 1412, 1419, 1491, 1492, 1519, 1536, 1546, 1635, 3042, 3057, 3062, 3105, 3143, 3152, 3157, 3261, 3275, 3292
Zero-point energy: 107.6 kcal/mol
Entropy at 298.15 K (vibrations below 60 cm^-1 counted as 60): 405.5 J/(mol K)
Rotational constants (GHz): 2.108, 0.918, 0.836

### CC(=O)c1ccc2c(c1)CC[C@H](Br)C[C@H](O)C2, C14H17BrO2

34
CC(=O)c1ccc2c(c1)CC[C@H](Br)C[C@H](O)C2 C14H17BrO2
C 2.524 -4.005 1.183
C 2.317 -2.569 1.595
O 2.702 -2.166 2.674
C 1.619 -1.650 0.645
C 1.183 -2.065 -0.611
C 0.546 -1.160 -1.452
C 0.322 0.161 -1.062
C 0.773 0.590 0.200
C 1.416 -0.324 1.028
C 0.604 2.010 0.679
C -0.744 2.351 1.331
C -1.931 2.442 0.382
Br -3.420 3.225 1.404
C -2.386 1.120 -0.238
C -1.977 0.942 -1.698
O -2.468 -0.299 -2.178
C -0.469 1.068 -1.957
H 3.104 -4.061 0.262
H 3.050 -4.523 1.978
H 1.566 -4.490 0.999
H 1.339 -3.081 -0.943
H 0.221 -1.477 -2.436
H 1.782 -0.016 1.999
H 1.373 2.195 1.431
H 0.800 2.713 -0.133
H -0.635 3.315 1.828
H -0.973 1.616 2.106
H -1.748 3.190 -0.388
H -3.470 1.041 -0.209
H -1.991 0.290 0.354
H -2.485 1.696 -2.301
H -2.075 -0.996 -1.644
H -0.299 0.810 -3.002
H -0.169 2.107 -1.825

Vibrational wavenumbers, cm⁻¹: 33, 44, 62, 112, 122, 148, 155, 170, 183, 213, 216, 300, 318, 324, 338, 355, 381, 408, 438, 468, 478, 498, 519, 553, 573, 612, 650, 693, 700, 741, 790, 829, 846, 859, 888, 921, 930, 949, 976, 984, 991, 1032, 1047, 1058, 1074, 1095, 1111, 1118, 1138, 1171, 1195, 1200, 1226, 1237, 1245, 1261, 1278, 1300, 1320, 1324, 1343, 1353, 1368, 1385, 1391, 1394, 1406, 1427, 1452, 1478, 1483, 1487, 1488, 1496, 1509, 1536, 1618, 1654, 1746, 3036, 3041, 3044, 3047, 3058, 3068, 3078, 3089, 3101, 3111, 3118, 3119, 3167, 3174, 3185, 3204, 3799
Zero-point energy: 178.2 kcal/mol
Entropy at 298.15 K (vibrations below 60 cm^-1 counted as 60): 536.4 J/(mol K)
Rotational constants (GHz): 0.645, 0.176, 0.153